Distorted molecules: calculated positions (Å), displacements from the relaxed shape (Å), forces (eV/Å, ±0.009) and work on the way back, half of force times distance (eV); atoms in the order of the SMILES, hydrogens last

Cc1cnco1

atom	x (Å)	y (Å)	z (Å)	dx (Å)	dy (Å)	dz (Å)	Fx (eV/Å)	Fy (eV/Å)	Fz (eV/Å)	work (eV)
C1	1.389	0.525	0.874	0.010	-0.038	0.102	0.812	-0.835	-8.658	0.422
C2	0.185	0.060	0.066	0.008	0.031	-0.031	-0.095	-1.566	1.170	0.043
C3	-0.324	-1.177	-0.279	-0.059	0.027	-0.043	5.657	-3.226	3.037	0.276
N4	-1.479	-1.136	-0.828	0.019	-0.036	0.051	-4.949	2.566	-2.434	0.155
C5	-1.817	0.164	-0.879	-0.089	-0.002	0.018	5.692	-3.261	2.931	0.224
O6	-0.780	0.905	-0.261	-0.014	-0.025	0.067	-1.644	1.201	-1.311	0.047
H7	2.013	-0.291	1.077	-0.016	-0.030	0.020	0.851	-0.933	0.430	-0.011
H8	1.920	1.276	0.115	-0.013	0.046	0.002	-0.553	-1.600	1.682	0.032
H9	1.133	1.072	1.611	0.023	-0.046	-0.058	-1.803	3.417	5.463	0.258
H10	0.161	-2.226	0.003	-0.046	-0.073	0.065	-0.940	2.556	-0.851	0.099
H11	-2.549	0.725	-1.246	0.029	0.043	0.059	-3.030	1.680	-1.458	0.051

Sum of the work: 1.594 eV. Energy above the relaxed shape: 1.557 eV

C/C=C/COS(C)(=O)=O

atom	x (Å)	y (Å)	z (Å)	dx (Å)	dy (Å)	dz (Å)	Fx (eV/Å)	Fy (eV/Å)	Fz (eV/Å)	work (eV)
C1	-1.867	1.446	-2.825	0.000	0.000	0.000	-0.008	0.002	0.037	0.000
C2	-0.671	1.002	-2.049	0.000	0.000	0.000	-0.040	0.016	0.054	0.000
C3	-0.561	1.069	-0.722	0.000	0.000	0.000	-0.015	-0.063	-0.151	0.000
C4	0.664	0.643	0.002	0.000	0.000	0.000	-2.223	-4.481	-3.527	0.000
O5	0.283	-0.449	0.890	0.000	0.000	0.000	-0.025	-0.131	0.068	0.000
S6	1.450	-0.986	1.812	0.000	0.000	0.000	-0.029	-0.010	-0.058	0.000
C7	0.533	-2.227	2.641	0.000	0.000	0.000	0.024	-0.023	0.019	0.000
O8	1.831	0.032	2.735	0.000	0.000	0.000	0.005	0.026	0.002	0.000
O9	2.453	-1.589	0.996	0.000	0.000	0.000	0.002	0.006	0.009	0.000
H10	-1.603	2.244	-3.519	0.000	0.000	0.000	-0.001	0.011	-0.016	0.000
H11	-2.652	1.809	-2.164	0.000	0.000	0.000	0.021	-0.008	-0.018	0.000
H12	-2.266	0.624	-3.419	0.000	0.000	0.000	-0.006	-0.001	-0.004	0.000
H13	0.163	0.602	-2.616	0.000	0.000	0.000	0.012	-0.008	-0.013	0.000
H14	-1.375	1.454	-0.121	0.000	0.000	0.000	-0.013	0.017	0.011	0.000
H15	1.430	0.283	-0.682	0.000	0.000	0.000	-0.047	-0.067	-0.072	0.000
H16	1.023	1.345	0.547	-0.048	-0.097	-0.074	2.371	4.707	3.667	0.421
H17	-0.276	-1.756	3.189	0.000	0.000	0.000	-0.016	0.012	0.004	0.000
H18	0.162	-2.936	1.909	0.000	0.000	0.000	-0.005	-0.003	-0.013	0.000
H19	1.229	-2.708	3.322	0.000	0.000	0.000	-0.006	0.000	0.003	0.000

Sum of the work: 0.421 eV. Energy above the relaxed shape: 0.371 eV

CO[C@H]1CC[C@@H]1c1ccncc1

atom	x (Å)	y (Å)	z (Å)	dx (Å)	dy (Å)	dz (Å)	Fx (eV/Å)	Fy (eV/Å)	Fz (eV/Å)	work (eV)
C1	-2.695	0.537	-0.214	0.004	-0.001	-0.018	-0.227	0.337	0.912	0.009
O2	-1.935	1.705	0.020	-0.005	-0.005	0.040	1.120	-0.253	-0.933	0.021
C3	-0.589	1.509	-0.391	0.008	-0.004	-0.010	-0.264	-0.993	0.203	0.000
C4	0.303	2.700	-0.178	-0.019	-0.017	0.001	1.480	-0.408	-1.108	0.011
C5	1.455	1.704	0.249	0.025	-0.019	0.016	-1.190	0.066	-0.872	0.022
C6	0.343	0.660	0.586	0.019	-0.025	0.027	0.068	0.659	-1.557	0.029
C7	0.577	-0.778	0.318	0.016	-0.013	0.020	-0.433	0.006	0.336	0.000
C8	0.987	-1.226	-0.929	-0.016	-0.003	0.014	0.652	-0.430	-0.683	0.009
C9	1.225	-2.588	-1.138	0.025	-0.004	-0.001	-0.895	-0.154	1.453	0.012
N10	0.979	-3.522	-0.162	-0.016	-0.012	0.034	0.865	0.739	-1.862	0.043
C11	0.582	-3.047	0.994	0.006	0.020	0.003	-0.860	-1.450	1.810	0.014
C12	0.332	-1.731	1.303	-0.015	-0.003	0.022	0.761	0.537	-1.388	0.022
H13	-3.706	0.828	0.037	0.019	0.043	-0.025	-0.267	-0.282	-0.032	0.008
H14	-2.643	0.186	-1.227	0.014	-0.009	0.007	0.077	0.013	-0.697	0.002
H15	-2.363	-0.273	0.434	-0.015	-0.003	-0.018	-0.030	-0.120	0.127	0.001
H16	-0.494	1.067	-1.432	0.034	-0.055	-0.028	-0.375	0.546	0.945	0.035
H17	0.480	3.391	-1.017	-0.017	0.018	0.011	-0.071	-0.344	0.289	0.001
H18	-0.016	3.246	0.663	0.007	-0.051	-0.011	-0.478	0.672	1.045	0.025
H19	2.057	1.385	-0.608	0.033	-0.018	0.014	-0.119	0.055	0.178	0.001
H20	2.085	2.001	1.053	-0.010	-0.002	0.009	0.519	0.235	0.586	0.000
H21	-0.016	0.808	1.575	0.009	-0.029	-0.007	-0.293	0.191	0.933	0.007
H22	1.174	-0.504	-1.728	-0.022	0.032	0.028	-0.012	-0.305	0.160	0.003
H23	1.556	-2.975	-2.081	0.016	-0.024	0.016	0.123	-0.058	-0.285	0.001
H24	0.377	-3.811	1.779	-0.038	0.012	0.030	0.247	0.557	-0.649	0.011
H25	0.023	-1.427	2.259	0.017	0.012	-0.007	-0.396	0.181	1.093	0.006

Sum of the work: 0.292 eV. Energy above the relaxed shape: 0.296 eV

CP(C)C(=O)/C=C/[C@H](N)O

atom	x (Å)	y (Å)	z (Å)	dx (Å)	dy (Å)	dz (Å)	Fx (eV/Å)	Fy (eV/Å)	Fz (eV/Å)	work (eV)
C1	1.661	-0.152	1.394	-0.084	-0.011	-0.051	4.588	0.623	-2.964	0.121
P2	1.018	1.476	0.754	-0.058	-0.013	-0.150	2.001	1.943	4.504	0.408
C3	2.648	2.429	0.425	0.017	0.041	-0.148	-4.413	-1.564	15.901	1.246
C4	0.658	1.241	-0.886	-0.011	0.201	-0.023	-2.243	-5.847	-4.369	0.525
O5	1.187	1.631	-1.885	-0.093	0.099	-0.090	1.064	2.090	-0.781	-0.089
C6	-0.411	-0.002	-1.199	0.036	-0.103	-0.076	3.219	6.505	10.141	0.662
C7	-1.236	-0.174	-0.188	0.112	0.069	0.010	-4.164	-2.530	2.757	0.307
C8	-2.491	-1.252	-0.435	0.004	-0.068	-0.003	-1.243	9.126	1.924	0.316
N9	-2.371	-2.363	0.246	-0.066	-0.019	-0.142	4.021	-4.397	2.928	0.299
O10	-2.636	-1.479	-1.708	-0.009	0.086	0.088	-0.647	-2.523	-4.160	0.289
H11	0.947	-0.858	1.533	0.009	0.009	-0.003	-2.335	-2.319	-0.801	0.020
H12	2.111	-0.252	2.331	-0.085	-0.239	-0.097	0.503	1.616	2.159	0.319
H13	2.713	-0.551	0.836	0.215	-0.028	0.080	-3.213	0.716	0.480	0.336
H14	3.047	1.871	-0.103	-0.244	0.046	-0.018	7.576	-8.880	-8.941	1.048
H15	3.202	2.646	1.467	0.075	0.068	-0.058	-1.136	-0.954	-2.304	0.008
H16	2.444	3.239	0.115	0.040	-0.104	0.010	-2.713	10.623	-4.631	0.630
H17	-0.631	-0.280	-2.052	-0.122	-0.001	0.083	-1.229	-2.857	-8.223	0.265
H18	-1.404	0.289	0.927	-0.120	0.131	0.119	1.278	-0.957	-3.041	0.320
H19	-3.476	-0.393	-0.039	-0.058	0.305	0.063	2.176	-2.721	-0.628	0.498
H20	-1.362	-2.772	0.020	0.109	0.063	-0.071	-3.164	0.597	0.831	0.183
H21	-3.101	-3.057	0.338	-0.013	-0.082	0.057	0.186	0.378	-0.505	0.031
H22	-2.652	-0.761	-2.307	0.208	0.028	0.004	-0.112	1.330	-0.278	-0.006

Sum of the work: 7.735 eV. Energy above the relaxed shape: 7.593 eV